## Electron affinities of radicals (calculated, gas phase, 298.15 K, from a machine-learned potential, ±2 kJ/mol)

radical: anion | electron affinity (kJ/mol)
- [CH2]C(=O)Oc1cncs1: [CH2-]C(=O)Oc1cncs1 | 236.2